Proton affinities (calculated, isolated molecules, 298.15 K, from a machine-learned potential, ±0.5 kcal/mol)

NC(=O)C=CC[N+](=O)[O-]

ion formed,atom,proton affinity (kcal/mol)
NC(=[OH+])C=CC[N+](=O)[O-],O,202.4

CN(C)c1cc(F)[nH]n1

ion formed,atom,proton affinity (kcal/mol)
C[NH+](C)c1cc(F)[nH]n1,N,220.6

CCC(C)(C)C=O

ion formed,atom,proton affinity (kcal/mol)
CCC(C)(C)C=[OH+],O,191.7

CP(CS)NS(=O)(=O)c1nn[nH]n1

ion formed,atom,proton affinity (kcal/mol)
C[PH+](CS)NS(=O)(=O)c1nn[nH]n1,P,216.6
CP(CS)NS(=O)(=O)c1n[nH]n[nH+]1,N,202.9
CP(C[SH2+])NS(=O)(=O)c1nn[nH]n1,S,194.1
CP(CS)NS(=O)(=[OH+])c1nn[nH]n1,O,191.9
CP(CS)NS(=O)(=O)c1nn[nH][nH+]1,N,191.8
CP(CS)NS(=O)(=O)c1n[nH][nH+]n1,N,184.8

NC1CCO1

ion formed,atom,proton affinity (kcal/mol)
[NH3+]C1CCO1,N,210.7

C#CC(O)NC(=O)c1ccccc1

ion formed,atom,proton affinity (kcal/mol)
C#CC(O)NC(=[OH+])c1ccccc1,O,211.6